Enthalpies of isomers of C11H23NOSSi (computed, gas phase, 298.15 K, ±1 kJ/mol)

isomer: relative enthalpy (kJ/mol)
- COC[Si](C)(C)[C@]12CCCS[C@H]1CCN2: 0
- COC[Si](C)(C)[C@]12CCCS[C@@H]1CCN2: 16